Binding of pairs of molecules, calculated (gas phase, best geometry found, against the relaxed molecules far apart, ±0.1 kcal/mol)

pair	binding energy (kcal/mol)	closest contact
dimethyl sulfide, CSC with hydrogen bromide, Br	6.3	S···H 2.18 Å
CCSSC with trimethylamine, CN(C)C	4.0	H···N 2.41 Å
C=C(C)C(C)C with benzonitrile, N#Cc1ccccc1	3.9	H···H 2.58 Å
BCC#N with ethane, CC	3.0	B···H 2.30 Å